Calculated isomers (gas phase, 298.15 K):

C5H6BNO3 (±0.009 eV):

isomer: relative enthalpy (eV)
N#CCC(=O)/C=C\B(O)O: 0.000
N#CCC(=O)/C=C/B(O)O: 0.090

C13H20BNO2 (±0.03 eV):

CC(C)(C)c1cc(B(O)O)nc2c1CCCC2: 0.000
CCc1ccc(NC2CCCC2)c(B(O)O)c1: 0.304

C12H15N (±0.02 eV):

Nc1ccc(C/C=C/C2CC2)cc1: 0.000
C=CCN(C)/C=C/c1ccccc1: 0.171

C12H13NO3 (±0.03 eV):

Nc1ccc([C@H]2CC[C@H](C(=O)O)C2=O)cc1: 0.000
C/C=C(\NC(=O)c1ccccc1)C(=O)OC: 0.527
NC(=O)[C@H]1CC[C@@H](Oc2ccccc2)C1=O: 0.553
Nc1ccc(CC(=O)/C=C(\O)[C@H]2CO2)cc1: 1.967

C8H13N7O (±0.011 eV):

CN(/C=N/O)[C@H]1C[C@@H]1/N=N/c1n[nH]cc1N: 0.000
CN(/C=N/O)[C@H]1C[C@H]1/N=N/c1n[nH]cc1N: 0.025
CN(/C=N\O)[C@H]1C[C@H]1/N=N/c1n[nH]cc1N: 0.151

CH4ClP (±0.007 eV):

C[P@H]Cl: 0.000
PCCl: 0.883